**Computed bonds broken and formed (gas phase, 298.15 K, bond dissociation enthalpies in kJ/mol, machine-learned potential, ±2 kJ/mol)**

COC(=O)COC(=O)C(N)S + [H][H] (hydrogen) -> NCS + COC(=O)COC=O
Broken: C-C in COC(=O)COC(=O)C(N)S 351, H-H in [H][H] (hydrogen) 435
Formed: C-H in NCS 377, C-H in COC(=O)COC=O 420
ΔH = 786 - 797 = -11 kJ/mol